**Dissociation curves of COCC1C=C1 and F (hydrogen fluoride), O···H (calculated, isolated molecules, molecules kept rigid in the shapes that they have in contact, zero with the same shapes far apart, machine-learned potential, ±0.004 eV)**

distance (Å),interaction energy (eV)
1.23,-0.080
1.43,-0.470
1.63,-0.548
1.83,-0.510
2.03,-0.437
2.33,-0.325
2.63,-0.235
3.13,-0.135
3.63,-0.077
4.63,-0.026
5.63,-0.010
7.63,-0.003